## Computed bonds broken and formed (isolated molecules, 298.15 K, bond dissociation enthalpies in kJ/mol, from a machine-learned potential, ±2 kJ/mol)

COC1CCC(NC(C)=O)CC1 + Cl (hydrogen chloride) -> COC1CCC(NC(C)=O)C(Cl)C1 + [H][H] (hydrogen): ΔH 51 kJ/mol
  broken: C-H in COC1CCC(NC(C)=O)CC1 418, Cl-H in Cl (hydrogen chloride) 431
  formed: C-Cl in COC1CCC(NC(C)=O)C(Cl)C1 363, H-H in [H][H] (hydrogen) 435